Calculated tautomeric equilibria (isolated molecules, 298.15 K, ±1.7 to 4 kJ/mol)

| tautomer A | tautomer B | ΔH (A to B) (kJ/mol) | ΔG (A to B) (kJ/mol) |
| --- | --- | --- | --- |
| NC(S)C(=O)NCc1ccccc1 | NC(S)=C(O)NCc1ccccc1 | 78 | 79 |
| NC(S)C(=O)NCc1ccccc1 | N=C(S)C(O)NCc1ccccc1 | 71 | 73 |
| NC(S)C(=O)NCc1ccccc1 | NC(=S)C(O)NCc1ccccc1 | 32 | 34 |
| NC(S)C(=O)NCc1ccccc1 | NC(S)C(O)=NCc1ccccc1 | 66 | 64 |
| CC(CCC(=O)c1cnsn1)C1CCC1 | CC(CC=C(O)c1cnsn1)C1CCC1 | 28 | 28 |
| CCc1cc2c(C#N)c(C(N)=O)ccc2cc1C(=O)O | CCc1cc2c(C#N)c(C(=N)O)ccc2cc1C(=O)O | 52 | 52 |
| C#CCOC(=O)CC#C | C#CC=C(O)OCC#C | 73 | 75 |